Computed conformers (gas phase, atoms numbered as in the SMILES, hydrogens last, ±0.1 kcal/mol)

CS[C@H](C)[C@@H]1[C@@H]2CCNCC[C@H]2[C@H](Cl)[C@H]1S(C)(=O)=O

conformer: shape | relative energy (kcal/mol)
- 1: C1-S2-C3-C4 -168°; S2-C3-C5-C6 -180°; C13-C15-S16-C17 -67° | 0.00
- 2: C1-S2-C3-C4 -170°; S2-C3-C5-C6 -177°; C13-C15-S16-C17 -67° | 1.33
- 3: C1-S2-C3-C4 -78°; S2-C3-C5-C6 53°; C13-C15-S16-C17 -69° | 1.71
- 4: C1-S2-C3-C4 -66°; S2-C3-C5-C6 -174°; C13-C15-S16-C17 -171° | 2.39
- 5: C1-S2-C3-C4 -92°; S2-C3-C5-C6 67°; C13-C15-S16-C17 -63° | 2.92

N#CCOC(=O)NCC=O

- 1: C2-C3-O4-C5 -81°; C3-O4-C5-O6 -4°; O4-C5-N7-C8 -180°; C5-N7-C8-C9 -179°; N7-C8-C9-O10 0° | 0.00
- 2: C2-C3-O4-C5 -179°; C3-O4-C5-O6 0°; O4-C5-N7-C8 -179°; C5-N7-C8-C9 180°; N7-C8-C9-O10 0° | 0.34
- 3: C2-C3-O4-C5 -82°; C3-O4-C5-O6 -3°; O4-C5-N7-C8 165°; C5-N7-C8-C9 -91°; N7-C8-C9-O10 -3° | 1.08
- 4: C2-C3-O4-C5 -180°; C3-O4-C5-O6 0°; O4-C5-N7-C8 166°; C5-N7-C8-C9 -88°; N7-C8-C9-O10 -3° | 1.35
- 5: C2-C3-O4-C5 180°; C3-O4-C5-O6 0°; O4-C5-N7-C8 1°; C5-N7-C8-C9 179°; N7-C8-C9-O10 0° | 1.54